Isomers of C7H10N2, calculated (isolated molecules, 298.15 K, machine-learned potential, ±1.7 kJ/mol)

isomer: enthalpy above the lowest of these (kJ/mol)
CC(C)c1ccncn1: 0
N#CCCCCCC#N: 34
Cc1ccc(NN)cc1: 85